Conformers of O=C(CBr)Nc1cccc(C(F)(F)F)c1 (computed, gas phase, atoms numbered as in the SMILES, hydrogens last, from a machine-learned potential, ±0.1 kcal/mol)

conformer,shape,energy above the lowest (kcal/mol)
1,O1-C2-C3-Br4 179°; O1-C2-N5-C6 0°; C2-N5-C6-C7 1°; C9-C10-C11-F12 -27°,0.00
2,O1-C2-C3-Br4 -82°; O1-C2-N5-C6 -176°; C2-N5-C6-C7 -50°; C9-C10-C11-F12 -147°,5.28
3,O1-C2-C3-Br4 -83°; O1-C2-N5-C6 -174°; C2-N5-C6-C7 132°; C9-C10-C11-F12 39°,5.31
4,O1-C2-C3-Br4 -105°; O1-C2-N5-C6 -177°; C2-N5-C6-C7 179°; C9-C10-C11-F12 -33°,7.01
5,O1-C2-C3-Br4 -31°; O1-C2-N5-C6 179°; C2-N5-C6-C7 -131°; C9-C10-C11-F12 -159°,7.30